Calculated tautomers (gas phase, 298.15 K, machine-learned potential, ±0.014 eV)

{"tautomer_a": "FCC1CN=NN1", "tautomer_b": "FCC1CNN=N1", "delta_h_a_to_b_ev": 0.044, "delta_g_a_to_b_ev": 0.039}
{"tautomer_a": "N#CC1CN=NN1", "tautomer_b": "N#CC1CNN=N1", "delta_h_a_to_b_ev": 0.033, "delta_g_a_to_b_ev": 0.033}